## Calculated bond lengths and angles of CC[C@@]1(C(C)C)C[C@H](F)C[C@@H]1C (isolated molecules, atoms numbered as in the SMILES, hydrogens last)

| bond | length (Å) |
| --- | --- |
| C1-C2 | 1.523 |
| C2-C3 | 1.540 |
| C3-C4 | 1.549 |
| C4-C5 | 1.531 |
| C4-C6 | 1.529 |
| C3-C7 | 1.552 |
| C7-C8 | 1.520 |
| C8-F9 | 1.391 |
| C8-C10 | 1.511 |
| C10-C11 | 1.529 |
| C11-C12 | 1.523 |
| C11-C3 | 1.575 |

| angle | value (degrees) |
| --- | --- |
| C1-C2-C3 | 115.8 |
| C2-C3-C4 | 110.8 |
| C2-C3-C7 | 108.0 |
| C2-C3-C11 | 108.7 |
| C4-C3-C7 | 111.8 |
| C4-C3-C11 | 113.3 |
| C7-C3-C11 | 103.8 |
| C3-C4-C5 | 114.5 |
| C3-C4-C6 | 112.5 |
| C5-C4-C6 | 107.9 |
| C3-C7-C8 | 106.0 |
| C7-C8-F9 | 111.3 |
| C7-C8-C10 | 104.2 |
| F9-C8-C10 | 112.5 |